Computed positions (Å) and forces (kJ/mol/Å, ±0.9), distorted molecules. Atoms in the order of the SMILES, hydrogens last

**CO[C@@H]1C(=O)OC[C@H]1Br**

Energy above the relaxed shape: 514.5 kJ/mol

Positions:
C1 1.799 1.264 -0.815
O2 0.356 1.149 -1.007
C3 0.079 0.382 0.152
C4 0.582 -1.199 0.517
O5 1.824 -1.393 0.812
O6 -0.331 -1.954 0.096
C7 -1.602 -1.127 0.042
C8 -1.453 0.195 0.491
Br9 -1.803 -0.157 2.315
H10 2.152 1.960 -0.221
H11 2.350 0.466 -1.128
H12 1.763 1.710 -1.703
H13 0.437 0.983 1.111
H14 -2.354 -1.927 0.332
H15 -1.532 -0.962 -1.282
H16 -2.080 0.941 0.211

Forces:
C1 -283.6 -59.1 -409.7
O2 6.1 -299.4 344.8
C3 -131.5 119.7 531.7
C4 736.2 435.7 -102.7
O5 -539.9 -14.9 -79.3
O6 -237.5 -126.0 109.3
C7 -76.6 -470.4 -811.8
C8 327.7 -102.5 130.7
Br9 18.6 88.1 247.5
H10 116.4 250.3 387.2
H11 116.4 -279.2 74.8
H12 186.3 278.7 -390.1
H13 -18.7 -94.0 -193.2
H14 55.9 170.4 -33.3
H15 -101.5 -71.4 324.9
H16 -174.7 174.1 -131.0

**C=C[C@@H](CF)O/C=C/[S@@](C)=O**

Energy above the relaxed shape: 54.0 kJ/mol

Positions:
C1 -0.571 0.882 -2.616
C2 -1.356 0.489 -1.615
C3 -1.198 0.966 -0.201
C4 -2.221 2.033 0.112
F5 -1.976 2.569 1.360
O6 -1.431 -0.085 0.731
C7 -0.443 -0.983 0.909
C8 0.730 -1.052 0.273
S9 1.807 -2.390 0.702
C10 3.143 -1.376 1.350
O11 1.207 -3.085 1.865
H12 0.265 1.549 -2.446
H13 -0.744 0.552 -3.629
H14 -2.187 -0.183 -1.793
H15 -0.198 1.381 -0.039
H16 -3.224 1.609 0.113
H17 -2.154 2.833 -0.624
H18 -0.683 -1.707 1.675
H19 1.103 -0.301 -0.715
H20 3.510 -0.719 0.564
H21 2.755 -0.806 2.191
H22 3.931 -2.053 1.672

Forces:
C1 -2.8 0.5 -0.3
C2 0.3 3.8 -0.3
C3 -0.9 1.0 -0.2
C4 -2.2 -0.7 -1.1
F5 0.1 0.4 0.6
O6 -2.4 3.2 0.3
C7 -0.2 16.0 -17.0
C8 117.8 212.6 -283.9
S9 8.4 3.3 -11.1
C10 2.4 -0.8 1.2
O11 -2.3 2.8 0.3
H12 -0.1 -0.3 0.3
H13 0.3 0.3 -0.8
H14 -0.8 -1.4 -0.2
H15 -1.7 -0.3 -0.1
H16 0.7 0.0 0.6
H17 0.3 -0.2 0.0
H18 2.9 -1.6 0.0
H19 -117.5 -239.2 311.9
H20 -0.4 0.0 -0.3
H21 -0.6 0.7 0.6
H22 -1.3 -0.1 -0.6

**C[C@@H](C[N+](=O)[O-])OC(=O)C[S@@](C)=O**

Energy above the relaxed shape: 863.5 kJ/mol

Positions:
C1 -1.134 1.560 2.454
C2 -0.193 1.070 1.292
C3 0.435 -0.313 1.606
N4 1.250 -0.266 2.740
O5 0.858 -0.702 3.701
O6 2.307 0.765 2.736
O7 -1.105 0.769 0.117
C8 -0.188 0.629 -1.056
O9 1.085 0.958 -1.247
C10 -1.136 0.123 -2.248
S11 -0.581 -1.608 -2.310
C12 1.017 -1.607 -3.145
O13 -0.404 -2.049 -0.967
H14 -1.915 0.968 2.305
H15 -0.543 1.802 2.995
H16 -1.321 2.573 1.996
H17 0.696 1.787 1.044
H18 1.321 -0.926 0.933
H19 -0.205 -1.059 1.794
H20 -0.778 0.548 -3.150
H21 -2.138 0.307 -2.204
H22 1.445 -0.938 -2.721
H23 0.644 -1.165 -4.136
H24 1.186 -2.576 -3.243

Forces:
C1 -658.9 -46.8 -1562.1
C2 76.9 -55.5 -95.7
C3 451.0 -12.8 -392.3
N4 526.5 835.2 -207.3
O5 -146.0 -340.8 624.2
O6 -344.8 -401.4 -42.3
O7 507.0 54.6 -150.1
C8 131.1 238.7 -113.8
O9 -708.0 -200.4 183.2
C10 551.3 3.4 133.3
S11 -271.3 -112.9 -347.4
C12 -853.1 -122.2 -586.2
O13 77.0 -77.8 340.1
H14 -326.8 -231.3 133.5
H15 1113.9 366.5 1358.3
H16 -81.0 -76.4 39.9
H17 -191.8 -111.8 18.5
H18 -272.4 230.5 27.0
H19 -285.4 -226.1 50.0
H20 51.6 62.6 -84.4
H21 -254.2 -13.7 90.0
H22 660.0 696.2 506.6
H23 86.6 -78.9 85.2
H24 160.5 -379.1 -7.9

**SC/C=C/c1ccncc1**

Energy above the relaxed shape: 1066.1 kJ/mol

Positions:
S1 -1.613 -1.500 -3.522
C2 -0.248 -0.325 -3.135
C3 -0.336 -0.225 -1.669
C4 0.447 -0.231 -0.619
C5 0.212 0.288 0.834
C6 -0.773 0.519 1.197
C7 -0.885 1.006 2.737
N8 0.207 0.761 3.396
C9 1.142 0.296 2.905
C10 1.270 0.002 1.394
H11 -1.204 -2.422 -2.695
H12 -0.439 0.539 -3.724
H13 0.826 -0.908 -3.108
H14 -1.412 0.452 -1.562
H15 1.574 -0.791 -0.802
H16 -1.772 0.658 0.883
H17 -1.677 1.304 3.117
H18 2.133 0.198 3.559
H19 2.318 -0.291 1.174

Forces:
S1 -8.6 53.9 -124.3
C2 294.9 -467.9 185.0
C3 -514.6 541.4 7.5
C4 339.2 -177.7 -130.2
C5 2116.7 -821.3 -1993.6
C6 -3051.0 1034.9 1692.1
C7 681.8 -482.6 -826.2
N8 -997.7 549.6 731.7
C9 1388.7 -546.4 -698.1
C10 988.3 -52.3 1200.5
H11 22.9 -62.4 56.2
H12 47.1 67.9 -16.2
H13 -206.1 151.6 -175.8
H14 245.1 -189.5 66.5
H15 -301.0 160.9 56.9
H16 -41.8 -27.9 -164.7
H17 -688.2 276.8 337.9
H18 -180.7 -22.7 -131.7
H19 -134.9 13.9 -73.4

**O=C(O)CC/C(CO)=N/O**

Energy above the relaxed shape: 155.0 kJ/mol

Positions:
O1 0.856 0.219 1.854
C2 -0.218 -0.329 1.940
O3 -0.735 -1.173 2.764
C4 -1.383 -0.148 1.011
C5 -1.065 0.715 -0.202
C6 -0.022 0.094 -1.096
C7 1.379 0.656 -1.198
O8 1.593 1.798 -0.407
N9 -0.397 -0.937 -1.749
O10 0.658 -1.440 -2.537
H11 0.292 -1.243 3.483
H12 -2.194 0.286 1.599
H13 -1.717 -1.138 0.701
H14 -1.981 0.839 -0.777
H15 -0.726 1.701 0.106
H16 1.563 0.936 -2.234
H17 2.085 -0.144 -0.959
H18 1.533 1.508 0.510
H19 0.245 -2.186 -2.975

Forces:
O1 19.9 -73.3 111.6
C2 -205.1 131.7 -301.6
O3 620.5 -147.4 572.8
C4 -6.3 90.8 -128.5
C5 -16.4 0.6 -13.5
C6 -3.8 3.0 2.8
C7 -1.1 -4.7 -3.0
O8 1.2 -1.2 6.8
N9 -0.2 -0.7 0.5
O10 3.6 0.5 -0.7
H11 -419.2 -21.4 -223.8
H12 3.3 4.2 -6.8
H13 2.9 8.0 -5.5
H14 0.7 4.4 -5.2
H15 -0.2 0.8 0.8
H16 0.4 0.6 -0.5
H17 0.0 1.0 -0.2
H18 1.0 4.0 -5.3
H19 -1.4 -1.3 -0.8

**C=CCC[C@@H](CN)CCO**

Energy above the relaxed shape: 1011.6 kJ/mol

Positions:
C1 -2.693 1.792 2.579
C2 -2.177 0.526 2.016
C3 -1.539 0.716 0.611
C4 -0.049 0.437 0.540
C5 0.485 0.502 -0.692
C6 2.115 0.524 -0.732
N7 2.494 -0.761 0.003
C8 0.200 -0.327 -1.896
C9 -0.035 -1.963 -1.606
O10 1.318 -2.375 -1.735
H11 -3.224 1.632 3.533
H12 -3.033 2.602 1.952
H13 -2.254 -0.385 2.543
H14 -1.945 -0.186 0.020
H15 -1.828 1.545 0.408
H16 0.402 0.928 1.429
H17 0.184 -0.744 1.020
H18 0.379 1.619 -1.057
H19 2.488 1.412 0.110
H20 2.476 0.423 -1.547
H21 3.588 -0.931 -0.195
H22 2.274 -0.558 1.209
H23 -0.887 -0.159 -2.206
H24 0.503 -0.144 -2.613
H25 -0.577 -2.307 -2.333
H26 -0.547 -2.259 -0.764
H27 1.716 -2.028 -0.973

Forces:
C1 3.9 -555.2 -51.3
C2 -64.1 622.9 -24.0
C3 168.4 -1299.4 366.7
C4 -195.1 -409.1 806.2
C5 661.5 483.2 -741.8
C6 -491.9 107.0 1533.4
N7 206.9 74.5 304.6
C8 -1578.2 -776.7 2083.7
C9 586.8 526.4 18.3
O10 -148.2 -273.4 -145.0
H11 36.9 55.3 -39.1
H12 69.9 25.2 -3.7
H13 30.1 -74.9 55.8
H14 -12.5 184.3 13.8
H15 -293.5 960.2 -352.0
H16 45.3 65.7 -113.8
H17 -114.4 257.5 -134.9
H18 -36.6 -151.4 37.7
H19 -72.1 -171.2 -316.5
H20 432.9 -18.5 -1008.4
H21 -297.0 55.1 125.5
H22 142.6 -87.3 -460.6
H23 44.9 52.9 66.9
H24 1053.9 470.7 -2007.2
H25 -253.4 -193.0 -448.6
H26 -61.2 -10.3 254.8
H27 134.1 79.4 179.6